## Isomers, computed (isolated molecules, 298.15 K)

### C14H20 (±0.01 eV)

{"isomer": "Cc1ccc([C@H]2CC[C@H](C)CC2)cc1", "delta_h_relative_to_the_lowest_isomer_listed_ev": 0.000}
{"isomer": "Cc1ccc([C@H]2CC[C@@H](C)CC2)cc1", "delta_h_relative_to_the_lowest_isomer_listed_ev": 0.078}

### C12H22FNO (±0.03 eV)

{"isomer": "CC(C)[C@@H]1O[C@H]2[C@@H](CCC[C@H]2N)C[C@H]1F", "delta_h_relative_to_the_lowest_isomer_listed_ev": 0.000}
{"isomer": "C[C@@H]1C[C@@H](CN)[C@@]2(F)CCOCC[C@H]2C1", "delta_h_relative_to_the_lowest_isomer_listed_ev": 0.495}

### C6H6N2O2 (±0.02 eV)

{"isomer": "COC(=O)c1ccnnc1", "delta_h_relative_to_the_lowest_isomer_listed_ev": 0.000}
{"isomer": "O/N=C(\\O)c1cccnc1", "delta_h_relative_to_the_lowest_isomer_listed_ev": 0.315}

### C6H6N2S (±0.018 eV)

{"isomer": "N#Cc1cscc1CN", "delta_h_relative_to_the_lowest_isomer_listed_ev": 0.000}
{"isomer": "N#Cc1ccc(CN)s1", "delta_h_relative_to_the_lowest_isomer_listed_ev": 0.097}
{"isomer": "C#CCc1cc(S)n[nH]1", "delta_h_relative_to_the_lowest_isomer_listed_ev": 1.833}
{"isomer": "C#Cc1cc(SC)n[nH]1", "delta_h_relative_to_the_lowest_isomer_listed_ev": 1.838}
{"isomer": "C#Cc1cc(SC)[nH]n1", "delta_h_relative_to_the_lowest_isomer_listed_ev": 1.928}

### C15H18O (±0.011 eV)

{"isomer": "C=C(/C=C/c1ccc(OC)cc1)C1CCC1", "delta_h_relative_to_the_lowest_isomer_listed_ev": 0.000}
{"isomer": "C=C(/C=C\\c1ccc(OC)cc1)C1CCC1", "delta_h_relative_to_the_lowest_isomer_listed_ev": 0.205}

### C3H9O6PS (±0.009 eV)

{"isomer": "C[S@@](=O)[C@@H](CO)OP(=O)(O)O", "delta_h_relative_to_the_lowest_isomer_listed_ev": 0.000}
{"isomer": "C[S@@](=O)[C@H](CO)OP(=O)(O)O", "delta_h_relative_to_the_lowest_isomer_listed_ev": 0.087}

### C9H13NO2 (±0.01 eV)

{"isomer": "CC(=O)O/C=C/C=N/C1CCC1", "delta_h_relative_to_the_lowest_isomer_listed_ev": 0.000}
{"isomer": "CC(=O)O/C=C\\C=N\\C1CCC1", "delta_h_relative_to_the_lowest_isomer_listed_ev": 0.023}
{"isomer": "CC(=O)O/C=C/C=N\\C1CCC1", "delta_h_relative_to_the_lowest_isomer_listed_ev": 0.145}
{"isomer": "CC(=O)O/C=C\\C=N/C1CCC1", "delta_h_relative_to_the_lowest_isomer_listed_ev": 0.173}

### C14H22ClFN2OS (±0.013 eV)

{"isomer": "C[C@@H]1CC[C@@H](S[C@H]2[C@@H](F)[C@H]3CCN[C@H]3[C@@]2(Cl)C(N)=O)C1", "delta_h_relative_to_the_lowest_isomer_listed_ev": 0.000}
{"isomer": "C[C@@H]1CC[C@@H](S[C@@H]2[C@H](F)[C@@H]3CCN[C@@H]3[C@]2(Cl)C(N)=O)C1", "delta_h_relative_to_the_lowest_isomer_listed_ev": 0.037}
{"isomer": "C[C@@H]1CC[C@H](S[C@@H]2[C@@H](F)[C@H]3CCN[C@@H]3[C@@]2(Cl)C(N)=O)C1", "delta_h_relative_to_the_lowest_isomer_listed_ev": 0.299}
{"isomer": "C[C@@H]1CC[C@@H](S[C@H]2[C@@H](F)[C@H]3CCN[C@@H]3[C@]2(Cl)C(N)=O)C1", "delta_h_relative_to_the_lowest_isomer_listed_ev": 0.339}